Computed bond strengths (gas phase, 298.15 K, from a machine-learned potential, ±0.6 kcal/mol)

COC(=O)CNC(=O)NCC(F)(F)F:

| bond | radicals formed | bond dissociation enthalpy (kcal/mol) |
| --- | --- | --- |
| C-F | COC(=O)CNC(=O)NC[C](F)F + [F] | 128.2 |
| N-H | COC(=O)C[N]C(=O)NCC(F)(F)F + [H] | 105.0 |
| N-H | COC(=O)CNC(=O)[N]CC(F)(F)F + [H] | 103.2 |
| C-O | C[O] + O=[C]CNC(=O)NCC(F)(F)F | 102.3 |
| C-H | [CH2]OC(=O)CNC(=O)NCC(F)(F)F + [H] | 100.1 |
| C-N | COC(=O)C[NH] + O=[C]NCC(F)(F)F | 95.9 |
| C-N | COC(=O)CN[C]=O + [NH]CC(F)(F)F | 95.6 |
| C-H | COC(=O)CNC(=O)N[CH]C(F)(F)F + [H] | 94.3 |
| C-C | [CH2]NC(=O)NCC(=O)OC + F[C](F)F | 93.2 |
| C-N | COC(=O)CNC([NH])=O + [CH2]C(F)(F)F | 92.5 |
| C-O | [CH3] + [O]C(=O)CNC(=O)NCC(F)(F)F | 89.7 |
| C-N | [CH2]C(=O)OC + [NH]C(=O)NCC(F)(F)F | 88.2 |
| C-C | CO[C]=O + [CH2]NC(=O)NCC(F)(F)F | 88.0 |
| C-H | COC(=O)[CH]NC(=O)NCC(F)(F)F + [H] | 83.9 |

N#CC1CCCC(N)C1:

| bond | radicals formed | bond dissociation enthalpy (kcal/mol) |
| --- | --- | --- |
| C-C | [C]#N + NC1C[CH]CCC1 | 120.5 |
| C-H | N#CC1[CH]C(N)CCC1 + [H] | 101.4 |
| N-H | N#CC1CCCC([NH])C1 + [H] | 101.1 |
| C-H | N#CC1CC[CH]C(N)C1 + [H] | 100.5 |
| C-H | N#CC1[CH]CCC(N)C1 + [H] | 100.3 |
| C-H | N#CC1C[CH]CC(N)C1 + [H] | 99.4 |
| C-H | N#CC1CCC[C](N)C1 + [H] | 91.1 |
| C-H | N#C[C]1CCCC(N)C1 + [H] | 90.4 |
| C-N | N#CC1C[CH]CCC1 + [NH2] | 86.8 |

O=CCOC(=O)c1cccc(S)c1:

| bond | radicals formed | bond dissociation enthalpy (kcal/mol) |
| --- | --- | --- |
| C-H | O=CCOC(=O)c1[c]ccc(S)c1 + [H] | 114.4 |
| C-H | O=CCOC(=O)c1[c]c(S)ccc1 + [H] | 113.9 |
| C-H | O=CCOC(=O)c1cc[c]c(S)c1 + [H] | 113.1 |
| C-H | O=CCOC(=O)c1c[c]cc(S)c1 + [H] | 113.0 |
| C-C | O=[C]OCC=O + Sc1c[c]ccc1 | 109.0 |
| C-O | [O]CC=O + O=[C]c1cccc(S)c1 | 100.2 |
| C-H | O=[C]COC(=O)c1cccc(S)c1 + [H] | 89.4 |
| C-H | O=C[CH]OC(=O)c1cccc(S)c1 + [H] | 88.0 |
| C-S | O=CCOC(=O)c1c[c]ccc1 + [SH] | 87.8 |
| S-H | O=CCOC(=O)c1cccc([S])c1 + [H] | 81.0 |
| C-C | [CH]=O + [CH2]OC(=O)c1cccc(S)c1 | 80.4 |
| C-O | [CH2]C=O + [O]C(=O)c1cccc(S)c1 | 80.0 |